**Electron affinities of radicals, computed (isolated molecules, 298.15 K, ±0.5 kcal/mol)**

| radical | anion | electron affinity (kcal/mol) |
| --- | --- | --- |
| CSC1(C(C)(C)P(C)C)CCCCC1[NH] | CSC1(C(C)(C)P(C)C)CCCCC1[NH-] | 29.4 |
| C=Cc1cc([N]C(C)=O)no1 | C=Cc1cc([N-]C(C)=O)no1 | 72.4 |
| [CH2]C(=O)Nc1cc(C=C)on1 | C=Cc1cc(NC([CH2-])=O)no1 | 49.7 |
| O=C[C]1CCN(S)CC1 | O=C[C-]1CCN(S)CC1 | 43.4 |
| O=CC1CCN([S])CC1 | O=CC1CCN([S-])CC1 | 36.4 |